Molecules in contact (computed, gas phase, best geometry found, against the relaxed molecules far apart, ±0.1 kcal/mol)

| pair | interaction energy (kcal/mol) |
| --- | --- |
| dimethyl disulfide, CSSC with acrolein, C=CC=O | -4.5 |